**Conformers (computed, gas phase, atoms numbered as in the SMILES, hydrogens last, ±0.004 eV)**

**NC[C@H]1C[C@@H](OC(N)=O)C[C@@H](NCn2ncnn2)S1**

conformer	shape	ΔE (eV)
1	H20-N1-C2-C3 59°; N1-C2-C3-C4 175°; C4-C5-O6-C7 -82°; C5-O6-C7-N8 -179°; O6-C7-N8-H28 -14°; C2 on C3 equatorial; O6 on C5 equatorial; N12 on C11 equatorial	0.000
2	H20-N1-C2-C3 -78°; N1-C2-C3-C4 64°; C4-C5-O6-C7 -83°; C5-O6-C7-N8 -179°; O6-C7-N8-H28 -168°; C2 on C3 equatorial; O6 on C5 equatorial; N12 on C11 equatorial	0.003
3	H20-N1-C2-C3 -56°; N1-C2-C3-C4 -59°; C4-C5-O6-C7 -81°; C5-O6-C7-N8 176°; O6-C7-N8-H28 16°; C2 on C3 equatorial; O6 on C5 equatorial; N12 on C11 equatorial	0.027
4	H20-N1-C2-C3 77°; N1-C2-C3-C4 65°; C4-C5-O6-C7 -154°; C5-O6-C7-N8 179°; O6-C7-N8-H28 167°; C2 on C3 equatorial; O6 on C5 equatorial; N12 on C11 equatorial	0.042
5	H20-N1-C2-C3 57°; N1-C2-C3-C4 64°; C4-C5-O6-C7 -81°; C5-O6-C7-N8 176°; O6-C7-N8-H28 15°; C2 on C3 equatorial; O6 on C5 equatorial; N12 on C11 equatorial	0.061

**NC[C@H]1C[C@H](OCO)S[C@@H](O)S1**

conformer	shape	ΔE (eV)
1	H13-N1-C2-C3 90°; N1-C2-C3-C4 -66°; C4-C5-O6-C7 166°; C5-O6-C7-O8 88°; O6-C7-O8-H23 -71°; C2 on C3 axial; O6 on C5 equatorial; O11 on C10 axial; hydrogen bond O11-H···N1 1.83 Å	0.000
2	H13-N1-C2-C3 -169°; N1-C2-C3-C4 65°; C4-C5-O6-C7 172°; C5-O6-C7-O8 92°; O6-C7-O8-H23 -72°; C2 on C3 equatorial; O6 on C5 axial; O11 on C10 equatorial	0.021
3	H13-N1-C2-C3 -63°; N1-C2-C3-C4 66°; C4-C5-O6-C7 161°; C5-O6-C7-O8 -68°; O6-C7-O8-H23 -68°; C2 on C3 equatorial; O6 on C5 axial; O11 on C10 equatorial	0.046
4	H13-N1-C2-C3 75°; N1-C2-C3-C4 -63°; C4-C5-O6-C7 174°; C5-O6-C7-O8 92°; O6-C7-O8-H23 -72°; C2 on C3 equatorial; O6 on C5 axial; O11 on C10 equatorial	0.077

**NC[C@H]1C[C@@H](OCO)S[C@@H](O)S1**

conformer	shape	ΔE (eV)
1	H13-N1-C2-C3 74°; N1-C2-C3-C4 68°; C4-C5-O6-C7 -163°; C5-O6-C7-O8 67°; O6-C7-O8-H23 67°; hydrogen bond O11-H···O6 2.07 Å	0.000
2	H13-N1-C2-C3 176°; N1-C2-C3-C4 -68°; C4-C5-O6-C7 -167°; C5-O6-C7-O8 166°; O6-C7-O8-H23 -61°; hydrogen bond O11-H···N1 1.84 Å	0.059
3	H13-N1-C2-C3 -95°; N1-C2-C3-C4 -71°; C4-C5-O6-C7 -171°; C5-O6-C7-O8 177°; O6-C7-O8-H23 66°; hydrogen bond O11-H···N1 1.88 Å	0.082
4	H13-N1-C2-C3 175°; N1-C2-C3-C4 -53°; C4-C5-O6-C7 -165°; C5-O6-C7-O8 68°; O6-C7-O8-H23 67°	0.098
5	H13-N1-C2-C3 64°; N1-C2-C3-C4 167°; C4-C5-O6-C7 -164°; C5-O6-C7-O8 -88°; O6-C7-O8-H23 73°; C2 on C3 equatorial; O6 on C5 equatorial; O11 on C10 equatorial	0.138

**NC[C@H]1C[C@H](Oc2cn[nH]c2)CC[C@H]1S(N)(=O)=O**

conformer	shape	ΔE (eV)
1	H19-N1-C2-C3 -162°; N1-C2-C3-C4 169°; C4-C5-O6-C7 71°; C5-O6-C7-C8 20°; C13-C14-S15-N16 53°; C2 on C3 axial; O6 on C5 equatorial; S15 on C14 equatorial; hydrogen bond N16-H···N1 1.97 Å	0.000
2	H19-N1-C2-C3 -43°; N1-C2-C3-C4 162°; C4-C5-O6-C7 164°; C5-O6-C7-C8 -7°; C13-C14-S15-N16 53°; C2 on C3 axial; O6 on C5 equatorial; S15 on C14 equatorial; hydrogen bond N16-H···N1 2.02 Å	0.018
3	H19-N1-C2-C3 -88°; N1-C2-C3-C4 -70°; C4-C5-O6-C7 160°; C5-O6-C7-C8 176°; C13-C14-S15-N16 -65°; C2 on C3 axial; O6 on C5 equatorial; S15 on C14 equatorial; hydrogen bond N1-H···O18 2.29 Å	0.058
4	H19-N1-C2-C3 68°; N1-C2-C3-C4 56°; C4-C5-O6-C7 164°; C5-O6-C7-C8 -8°; C13-C14-S15-N16 -70°; C2 on C3 axial; O6 on C5 equatorial; S15 on C14 equatorial	0.100
5	H19-N1-C2-C3 157°; N1-C2-C3-C4 -71°; C4-C5-O6-C7 166°; C5-O6-C7-C8 -16°; C13-C14-S15-N16 -180°; C2 on C3 axial; O6 on C5 equatorial; S15 on C14 equatorial; hydrogen bond N1-H···O17 2.28 Å	0.114

**NC[C@H]1C[C@H](Oc2cn[nH]c2)CC[C@@H]1S(N)(=O)=O**

conformer	shape	ΔE (eV)
1	H19-N1-C2-C3 -67°; N1-C2-C3-C4 173°; C4-C5-O6-C7 164°; C5-O6-C7-C8 -6°; C13-C14-S15-N16 169°; C2 on C3 axial; O6 on C5 equatorial; S15 on C14 axial	0.000
2	H19-N1-C2-C3 178°; N1-C2-C3-C4 49°; C4-C5-O6-C7 77°; C5-O6-C7-C8 176°; C13-C14-S15-N16 -64°; C2 on C3 axial; O6 on C5 equatorial; S15 on C14 axial	0.031
3	H19-N1-C2-C3 71°; N1-C2-C3-C4 169°; C4-C5-O6-C7 169°; C5-O6-C7-C8 -20°; C13-C14-S15-N16 60°; C2 on C3 axial; O6 on C5 equatorial; S15 on C14 axial	0.063
4	H19-N1-C2-C3 -154°; N1-C2-C3-C4 176°; C4-C5-O6-C7 164°; C5-O6-C7-C8 -7°; C13-C14-S15-N16 169°; C2 on C3 axial; O6 on C5 equatorial; S15 on C14 axial	0.083
5	H19-N1-C2-C3 -54°; N1-C2-C3-C4 167°; C4-C5-O6-C7 76°; C5-O6-C7-C8 -178°; C13-C14-S15-N16 145°; hydrogen bond N16-H···N1 2.02 Å	0.108

**NC[C@H]1C[C@@H](Oc2cn[nH]c2)CC[C@H]1S(N)(=O)=O**

conformer	shape	ΔE (eV)
1	H19-N1-C2-C3 -44°; N1-C2-C3-C4 160°; C4-C5-O6-C7 -73°; C5-O6-C7-C8 174°; C13-C14-S15-N16 54°; C2 on C3 axial; O6 on C5 axial; S15 on C14 equatorial; hydrogen bond N16-H···N1 2.00 Å	0.000
2	H19-N1-C2-C3 -136°; N1-C2-C3-C4 154°; C4-C5-O6-C7 -168°; C5-O6-C7-C8 17°; C13-C14-S15-N16 171°; C2 on C3 axial; O6 on C5 axial; S15 on C14 equatorial; hydrogen bond N1-H···O17 2.23 Å; hydrogen bond N16-H···N1 2.08 Å	0.005
3	H19-N1-C2-C3 165°; N1-C2-C3-C4 -57°; C4-C5-O6-C7 -75°; C5-O6-C7-C8 -7°; C13-C14-S15-N16 -161°; C2 on C3 equatorial; O6 on C5 equatorial; S15 on C14 axial; hydrogen bond N16-H···N1 2.00 Å	0.075
4	H19-N1-C2-C3 -155°; N1-C2-C3-C4 173°; C4-C5-O6-C7 -161°; C5-O6-C7-C8 -178°; C13-C14-S15-N16 -158°; C2 on C3 equatorial; O6 on C5 equatorial; S15 on C14 axial	0.120
5	H19-N1-C2-C3 51°; N1-C2-C3-C4 51°; C4-C5-O6-C7 -76°; C5-O6-C7-C8 176°; C13-C14-S15-N16 50°; C2 on C3 axial; O6 on C5 axial; S15 on C14 equatorial	0.133